House of single atoms of C, H and S, C8H2S5, calculated

Start (Å):
C -2.75 -0.12 -0.01
C -0.25 -0.01 0.01
S 1.14 0.05 0.03
C 2.33 -0.11 0.01
C 2.68 0.89 -0.03
C 2.61 2.29 -0.03
S 2.69 3.47 0.01
H 1.79 4.32 -0.11
C 0.98 5.40 -0.05
S 0.10 6.25 0.04
H -0.84 5.43 0.10
C -1.64 4.61 -0.01
S -2.56 3.73 -0.02
C -2.73 2.35 -0.07
S -2.72 1.18 -0.02

Relaxed: C4HS3, C3HS and CS
Energy released: 55.2 eV, ±2%

Relaxed positions (Å):
C (-1.87, 0.12, 0.13); C (-0.67, -0.11, -0.23); S (0.79, -0.48, -0.65); C (4.09, -0.06, -0.87); C (4.05, 1.22, -0.65); C (3.84, 2.47, -0.43); S (4.41, 3.98, -0.17); H (3.20, 4.59, -0.07); C (1.03, 4.76, -0.11); S (-0.48, 4.62, -0.25); H (-4.28, 5.98, 0.85); C (-3.49, 5.27, 0.63); S (-3.92, 3.73, 0.74); C (-2.71, 2.62, 0.40); S (-3.15, 1.01, 0.52)

Heated to 2200 K, 1.5 ps at each temperature: C7H2S4 and CS


Ladder of single atoms of S, S17

Start (Å):
S (-0.01, 0.02, -0.05); S (-0.04, 1.99, 0.01); S (0.02, 4.16, 0.07); S (-0.04, 6.15, 0.00); S (-0.03, 8.39, -0.06); S (-0.03, 10.43, 0.00); S (0.02, 12.47, 0.01); S (4.33, -0.05, -0.02); S (4.34, 2.16, -0.08); S (4.44, 4.11, 0.12); S (4.42, 6.26, -0.10); S (4.25, 8.37, -0.00); S (4.41, 10.33, 0.05); S (4.45, 12.54, 0.10); S (2.15, 2.35, -0.07); S (2.22, 6.55, 0.02); S (2.22, 10.54, -0.02)

Relaxed: 2 S6 and S5
Energy released: 358 kcal/mol, ±2%

Relaxed positions (Å):
S (3.05, 1.13, -0.61); S (2.48, 2.84, 0.03); S (-0.82, 5.22, 0.88); S (-1.59, 5.33, -0.98); S (-1.01, 7.28, -1.32); S (1.82, 10.57, -0.21); S (-0.02, 10.44, -0.76); S (4.03, 4.23, -0.90); S (4.80, 5.23, 0.67); S (5.03, 3.61, 1.90); S (1.26, 6.01, 0.66); S (1.35, 7.29, 2.07); S (3.87, 8.58, -0.41); S (5.73, 8.89, -0.03); S (3.03, 3.25, 2.07); S (0.98, 6.84, -1.33); S (3.12, 10.01, -1.74)

Heated to 2200 K, 1.5 ps at each temperature: S5 and 6 S2


Spring of single atoms of Cl, Na and O, Na6Cl10O9

Start (Å):
Cl (3.29, 0.03, -0.06); Cl (2.49, 1.80, 0.44); O (0.91, 3.00, 0.84); O (-1.10, 2.99, 1.23); O (-2.59, 1.67, 1.75); O (-3.15, -0.25, 2.16); Na (-2.32, -2.09, 2.70); Cl (-0.51, -3.25, 2.94); Cl (1.39, -2.82, 3.35); Na (2.70, -1.43, 3.86); O (3.19, 0.58, 4.27); Cl (2.20, 2.28, 4.71); Cl (0.36, 3.11, 5.04); Cl (-1.69, 2.72, 5.64); O (-2.92, 1.19, 6.02); Na (-2.99, -0.80, 6.29); O (-1.85, -2.44, 6.78); O (-0.07, -3.17, 7.30); Na (1.79, -2.62, 7.65); Cl (3.02, -0.94, 8.13); Na (2.96, 1.10, 8.67); Cl (1.76, 2.69, 8.99); Cl (-0.31, 3.17, 9.28); Na (-2.05, 2.40, 9.84); O (-3.24, 0.61, 10.34)

Relaxed: Na6Cl10O5 and 2 O2 (oxygen)
Energy released: 29.5 eV, ±2%

Heated to 2200 K, 1.5 ps at each temperature: Na6Cl5O, Cl2O, Cl2, 3 O2 (oxygen) and ClO